Calculated positions (Å) and forces (meV/Å, ±9), one bond to hydrogen stretched or pressed. Atoms in the order of the SMILES, hydrogens last

molecule,bond,relaxed length (Å),length (Å),"force on H, away from its neighbour (meV/Å)",energy above the relaxed shape (meV)
N=C/C=C\CN,C5–H12,1.092,1.201,-2526,153
COc1ccc(C(=C=O)CO)cc1,C1–H14,1.091,0.961,6310,363

N=C/C=C\CN:

N1: at (-2.394, -0.046, -1.951); force (-39, 6, -37)
C2: at (-1.535, -0.105, -1.006); force (13, -31, 36)
C3: at (-0.389, 0.798, -1.010); force (-18, 7, -16)
C4: at (0.574, 0.854, -0.079); force (-98, -126, 11)
C5: at (0.693, 0.021, 1.159); force (-1545, -1499, 163)
N6: at (2.016, -0.603, 1.186); force (-178, 29, -21)
H7: at (-3.123, -0.742, -1.808); force (16, 16, -3)
H8: at (-1.621, -0.817, -0.185); force (-2, 19, -32)
H9: at (-0.348, 1.464, -1.863); force (0, -3, 7)
H10: at (1.383, 1.560, -0.217); force (21, 8, 16)
H11: at (0.630, 0.683, 2.025); force (-81, -87, 4)
H12: at (-0.216, -0.759, 1.248); force (1893, 1667, -146)
H13: at (2.160, -1.088, 2.060); force (1, -10, 31)
H14: at (2.088, -1.292, 0.449); force (15, 7, -16)

COc1ccc(C(=C=O)CO)cc1:

C1: at (1.686, -1.450, 3.424); force (-4498, -3659, 1489)
O2: at (1.214, -2.122, 2.274); force (-82, -122, -105)
C3: at (0.687, -1.351, 1.287); force (18, -6, 12)
C4: at (0.217, -2.038, 0.165); force (-9, 1, -5)
C5: at (-0.346, -1.345, -0.888); force (-17, 20, -14)
C6: at (-0.449, 0.054, -0.865); force (12, -34, 7)
C7: at (-1.063, 0.803, -1.976); force (-5, -16, -32)
C8: at (-1.302, 0.215, -3.136); force (7, 34, 48)
O9: at (-1.529, -0.292, -4.157); force (-5, -16, -26)
C10: at (-1.457, 2.251, -1.858); force (8, -13, 32)
O11: at (-0.348, 3.134, -1.771); force (-8, 8, 5)
C12: at (0.035, 0.727, 0.253); force (-7, 38, 11)
C13: at (0.593, 0.035, 1.329); force (-6, -22, -9)
H14: at (2.402, -0.848, 3.205); force (4697, 3945, -1482)
H15: at (2.052, -2.220, 4.093); force (-71, -73, 50)
H16: at (0.884, -0.895, 3.914); force (-56, -92, 40)
H17: at (0.291, -3.116, 0.146); force (3, 4, 6)
H18: at (-0.724, -1.901, -1.738); force (9, 7, 6)
H19: at (-2.109, 2.528, -2.688); force (-10, 8, -14)
H20: at (-2.013, 2.396, -0.932); force (5, 0, -14)
H21: at (0.228, 2.954, -2.517); force (7, -4, -6)
H22: at (-0.003, 1.806, 0.288); force (0, -15, -2)
H23: at (0.952, 0.593, 2.179); force (11, 8, 5)